**Interaction energies of CC#[N+][O-] and methane, C, C···C, calculated (isolated molecules, molecules kept rigid in the shapes that they have in contact, zero with the same shapes far apart, from a machine-learned potential, ±0.1 kcal/mol)**

distance (Å): interaction energy (kcal/mol)
3.04: -0.3
3.24: -1.3
3.44: -1.6
3.64: -1.4
3.84: -1.2
4.14: -0.9
4.44: -0.6
4.94: -0.3
5.44: -0.2
6.44: -0.1
7.44: 0.0
9.44: 0.0